Calculated bond lengths and angles (gas phase, atoms numbered as in the SMILES, hydrogens last)

O=S(=O)(Nc1cccnc1)[C@@H]1CSCN1

bond: length (Å)
- O1=S2: 1.427
- S2=O3: 1.424
- S2-N4: 1.645
- N4-C5: 1.423
- C5:C6: 1.390
- C6:C7: 1.387
- C7:C8: 1.391
- C8:N9: 1.335
- N9:C10: 1.332
- S2-C11: 1.784
- C11-C12: 1.532
- C12-S13: 1.821
- S13-C14: 1.852
- C14-N15: 1.446
- C10:C5: 1.393
- N15-C11: 1.452
- N4-H16: 1.012
- C6-H17: 1.079
- C7-H18: 1.080
- C8-H19: 1.082
- C10-H20: 1.085
- C11-H21: 1.092
- C12-H22: 1.089
- C12-H23: 1.086
- C14-H24: 1.085
- C14-H25: 1.087
- N15-H26: 1.017

angle: value (degrees)
- O1-S2-O3: 122.1
- O1-S2-N4: 105.8
- O1-S2-C11: 107.3
- O3-S2-N4: 108.1
- O3-S2-C11: 107.5
- N4-S2-C11: 104.7
- S2-N4-C5: 119.1
- N4-C5-C6: 121.1
- N4-C5-C10: 119.9
- C6-C5-C10: 119.0
- C5-C6-C7: 117.7
- C6-C7-C8: 119.2
- C7-C8-N9: 123.4
- C8-N9-C10: 117.2

O=S(=O)(Nc1cccnc1)[C@@H]1OCS[C@@H]1Cc1ncccc1CO

bond: length (Å)
- O1=S2: 1.421
- S2=O3: 1.424
- S2-N4: 1.645
- N4-C5: 1.422
- C5:C6: 1.390
- C6:C7: 1.387
- C7:C8: 1.391
- C8:N9: 1.335
- N9:C10: 1.332
- S2-C11: 1.797
- C11-O12: 1.408
- O12-C13: 1.409
- C13-S14: 1.838
- S14-C15: 1.833
- C15-C16: 1.527
- C16-C17: 1.507
- C17:N18: 1.339
- N18:C19: 1.332
- C19:C20: 1.389
- C20:C21: 1.386
- C21:C22: 1.392
- C22-C23: 1.504
- C23-O24: 1.421
- C10:C5: 1.393
- C15-C11: 1.528
- C22:C17: 1.401
- N4-H25: 1.012
- C6-H26: 1.079
- C7-H27: 1.080
- C8-H28: 1.082
- C10-H29: 1.085
- C11-H30: 1.097
- C13-H31: 1.091
- C13-H32: 1.085
- C15-H33: 1.087
- C16-H34: 1.087
- C16-H35: 1.092
- C19-H36: 1.082
- C20-H37: 1.080
- C21-H38: 1.082
- C23-H39: 1.089
- C23-H40: 1.093
- O24-H41: 0.966

angle: value (degrees)
- O1-S2-O3: 122.4
- O1-S2-N4: 105.6
- O1-S2-C11: 110.4
- O3-S2-N4: 108.5
- O3-S2-C11: 105.3
- N4-S2-C11: 103.1
- S2-N4-C5: 119.6
- N4-C5-C6: 121.2
- N4-C5-C10: 119.9
- C6-C5-C10: 119.0
- C5-C6-C7: 117.7
- C6-C7-C8: 119.2
- C7-C8-N9: 123.4
- C8-N9-C10: 117.2

O=S(=O)(Nc1cccnc1)[C@@H]1OCS[C@@H]2C[C@@H]3NCC[C@H]3[C@@H]12

bond: length (Å)
- O1=S2: 1.427
- S2=O3: 1.426
- S2-N4: 1.648
- N4-C5: 1.423
- C5:C6: 1.390
- C6:C7: 1.387
- C7:C8: 1.391
- C8:N9: 1.335
- N9:C10: 1.332
- S2-C11: 1.807
- C11-O12: 1.419
- O12-C13: 1.423
- C13-S14: 1.835
- S14-C15: 1.804
- C15-C16: 1.535
- C16-C17: 1.525
- C17-N18: 1.449
- N18-C19: 1.497
- C19-C20: 1.556
- C20-C21: 1.520
- C21-C22: 1.540
- C10:C5: 1.393
- C22-C11: 1.517
- C22-C15: 1.551
- C21-C17: 1.518
- N4-H23: 1.012
- C6-H24: 1.079
- C7-H25: 1.080
- C8-H26: 1.082
- C10-H27: 1.085
- C11-H28: 1.092
- C13-H29: 1.087
- C13-H30: 1.085
- C15-H31: 1.092
- C16-H32: 1.089
- C16-H33: 1.091
- C17-H34: 1.104
- N18-H35: 1.010
- C19-H36: 1.091
- C19-H37: 1.089
- C20-H38: 1.086
- C20-H39: 1.091
- C21-H40: 1.094
- C22-H41: 1.091

angle: value (degrees)
- O1-S2-O3: 121.8
- O1-S2-N4: 105.8
- O1-S2-C11: 108.2
- O3-S2-N4: 107.9
- O3-S2-C11: 107.9
- N4-S2-C11: 103.9
- S2-N4-C5: 119.0
- N4-C5-C6: 120.9
- N4-C5-C10: 120.2
- C6-C5-C10: 118.9
- C5-C6-C7: 117.8
- C6-C7-C8: 119.1
- C7-C8-N9: 123.4
- C8-N9-C10: 117.2